Proton affinities (calculated, gas phase, 298.15 K, ±0.6 kcal/mol)

**C=CCC(=O)Nc1cccc(CC)c1**

ion formed	atom	proton affinity (kcal/mol)
C=CCC(=[OH+])Nc1cccc(CC)c1	O	216.2

**NCC1CCCC(F)N1**

ion formed	atom	proton affinity (kcal/mol)
NCC1CCCC(F)[NH2+]1	N	225.9

**NS(=O)(=O)CCl**

ion formed	atom	proton affinity (kcal/mol)
NS(=O)(=[OH+])CCl	O	183.7

**NCc1cc(Cl)cc(C(F)(F)F)c1**

ion formed	atom	proton affinity (kcal/mol)
[NH3+]Cc1cc(Cl)cc(C(F)(F)F)c1	N	212.1

**CC(=O)NCOC(=O)C(N)c1ccccc1**

ion formed	atom	proton affinity (kcal/mol)
CC(=O)NCOC(=O)C([NH3+])c1ccccc1	N	229.2
CC(=[OH+])NCOC(=O)C(N)c1ccccc1	O	217.5
CC(=O)NCOC(=[OH+])C(N)c1ccccc1	O	216.4

**O=[N+]([O-])c1ccc(-c2cccnc2Cl)cc1**

ion formed	atom	proton affinity (kcal/mol)
O=[N+]([O-])c1ccc(-c2ccc[nH+]c2Cl)cc1	N	213.8